## Geometry, calculated (isolated molecules, Å, at the energy minimum)

### C#CC/C=C\N[C@@H](O)C=C, C8H11NO

Rotational constants (GHz): 3.186, 0.503, 0.486

21
C8H11NO
H -1.6533 2.9873 -1.8243
H -2.4972 0.5881 0.5713
H 5.2580 -1.1924 1.9099
H -2.6833 2.2459 -3.1771
H 0.9808 -1.7749 2.2500
C 4.3084 -1.2617 1.4410
H -0.5633 1.7882 1.0433
C -0.4143 -0.8580 1.0111
H 1.8718 -2.3711 -0.2956
H -1.1666 -0.8479 1.7910
C 0.7976 -1.3616 1.2694
N -0.8768 -0.3750 -0.2126
C 1.9188 -1.4352 0.2681
C -2.3355 1.0267 -1.5067
C 3.2337 -1.3390 0.9019
C -1.7127 0.8005 -0.1637
H -0.1689 -0.2980 -0.9291
O -1.0121 1.9718 0.2141
H -2.9006 0.1861 -1.8881
H 1.8310 -0.6297 -0.4653
C -2.2154 2.1499 -2.2085

### OCC/C=C/c1cccc(-c2ccccc2)c1, C16H16O

Rotational constants (GHz): 1.087, 0.180, 0.162

33
C16H16O
C -0.6058 2.4494 0.2549
C -1.2478 1.2658 5.2124
C -2.0149 2.0684 4.3750
H -2.7967 2.6902 4.7875
H 0.7661 -0.1515 2.8851
H -0.2355 -0.8546 0.8674
C -0.2520 0.4614 4.6692
H -0.4079 3.3634 -1.6737
H -1.4243 1.2674 6.2786
C -0.7891 1.2627 2.4473
H 0.2573 -0.6730 -3.7231
C -0.0904 1.2503 -1.7746
C -0.0346 0.0459 -1.0639
C -0.2597 0.0757 0.3130
H 0.0935 1.2634 -2.8396
C 0.6682 -2.8341 -3.5870
H 2.7877 -1.9547 -2.5376
H -2.4018 2.6759 2.3557
H 0.3546 -0.1593 5.3135
H 0.0010 -3.0527 -4.4240
C -0.5482 1.2639 0.9880
H 0.3266 -2.0909 -1.0210
H -0.8045 3.3837 0.7617
C -0.3752 2.4372 -1.1172
C 2.1088 -2.8943 -4.0859
H 0.5273 -3.6071 -2.8307
O 3.0405 -2.7392 -3.0323
H 2.2667 -2.1337 -4.8581
H 2.3121 -3.8675 -4.5277
C 0.2372 -1.2491 -1.7016
C -0.0250 0.4596 3.2981
C 0.3531 -1.4891 -3.0139
C -1.7871 2.0666 3.0043

### OCC/C=C\c1cccc(-c2ccccc2)c1, C16H16O

Rotational constants (GHz): 0.637, 0.329, 0.233

33
C16H16O
C 1.6385 2.2198 -0.0725
C 0.3711 -0.2341 2.3891
H -0.2283 3.1558 -2.7425
C -0.6429 1.4535 -1.4993
H 0.0103 -1.3835 4.1596
C -1.5333 -1.4495 -2.3678
H -0.8182 -0.1115 -0.0491
H 2.4142 -1.7205 4.6511
C 3.0675 -0.6023 2.9370
C -0.2330 0.7377 -0.3727
C 1.3234 0.3260 1.5326
H 2.5079 2.5331 0.4894
C -2.3110 -2.3829 -1.4578
C 1.2263 2.9546 -1.1776
C -2.2372 -0.1520 -2.6203
H 3.4274 0.5335 1.1567
C -1.8412 1.0786 -2.2712
C 2.6765 0.1292 1.8220
C 0.9081 1.1045 0.3444
H -3.1583 -0.2294 -3.1893
C 2.1110 -1.1518 3.7836
H -0.5397 -1.2871 -1.9536
H -1.4076 -1.9661 -3.3234
O -2.3686 -1.8023 -0.1605
H -2.8625 -2.3893 0.4132
C 0.7614 -0.9652 3.5043
H 1.7857 3.8288 -1.4806
C 0.0913 2.5797 -1.8839
H -1.8110 -3.3540 -1.4187
H 4.1191 -0.7493 3.1399
H -0.6804 -0.0832 2.1862
H -3.3202 -2.5318 -1.8542
H -2.4463 1.9110 -2.6140